## Tautomers (calculated, gas phase, 298.15 K, machine-learned potential, ±2 kJ/mol)

tautomer A                                 tautomer B                             ΔH (A to B) (kJ/mol)  ΔG (A to B) (kJ/mol)  B at equilibrium (%)
CCC1C=C(O)N(C(=N)O)CC1                     CCC1CCN(C(N)=O)C(=O)C1                 -156.0                -157.2                >99
CCC1CCN(C(=N)O)C(=O)C1                     CCC1CCN(C(N)=O)C(=O)C1                 -62.8                 -65.4                 >99
CCC1C=C(O)N(C(N)=O)CC1                     CCC1CCN(C(N)=O)C(=O)C1                 -88.6                 -90.6                 >99
C=C(O)Oc1cc(C2CC2)no1                      CC(=O)Oc1cc(C2CC2)no1                  -110.4                -111.5                >99
CC(=O)Nc1cnc(N)[nH]1                       CC(=O)Nc1c[nH]c(N)n1                   -11.1                 -11.3                 99
CC(O)=Nc1c[nH]c(N)n1                       CC(=O)Nc1c[nH]c(N)n1                   -25.8                 -29.8                 >99
C=C(O)Nc1cnc(N)[nH]1                       CC(=O)Nc1c[nH]c(N)n1                   -119.5                -120.5                >99
C=C(O)Nc1c[nH]c(N)n1                       CC(=O)Nc1c[nH]c(N)n1                   -106.3                -109.4                >99
NS(=O)(=O)c1[nH]c(=O)nnc1S(=O)(=O)c1nnno1  NS(=O)(=O)c1nc(O)nnc1S(=O)(=O)c1nnno1  -15.5                 -15.0                 >99
NS(=O)(=O)c1nc(=O)[nH]nc1S(=O)(=O)c1nnno1  NS(=O)(=O)c1nc(O)nnc1S(=O)(=O)c1nnno1  19.6                  19.1                  <1
C=C1N=C(CO)C=CN1                           Cc1nccc(CO)n1                          -92.5                 -95.1                 >99
C=C1N=CC=C(CO)N1                           Cc1nccc(CO)n1                          -106.8                -108.1                >99
N=C(O)c1cccc(CCO)c1                        NC(=O)c1cccc(CCO)c1                    -51.8                 -52.0                 >99
N=C(N)C(O)NCC(F)(F)F                       NC(N)C(=O)NCC(F)(F)F                   -43.2                 -45.8                 >99
NC(N)=C(O)NCC(F)(F)F                       NC(N)C(=O)NCC(F)(F)F                   -104.3                -103.8                >99
NC(N)C(O)=NCC(F)(F)F                       NC(N)C(=O)NCC(F)(F)F                   -47.8                 -49.0                 >99
C=C(O)Cc1cc(=O)nc(O)[nH]1                  CC(=O)Cc1cc(=O)[nH]c(=O)[nH]1          -116.8                -118.6                >99
CC(O)=Cc1cc(O)[nH]c(=O)n1                  CC(=O)Cc1cc(=O)[nH]c(=O)[nH]1          -60.3                 -63.6                 >99
CC(=O)Cc1cc(=O)[nH]c(O)n1                  CC(=O)Cc1cc(=O)[nH]c(=O)[nH]1          -46.4                 -45.8                 >99
CC(=O)Cc1cc(=O)nc(O)[nH]1                  CC(=O)Cc1cc(=O)[nH]c(=O)[nH]1          -69.7                 -69.8                 >99
C=Cc1cc(=NC(=C)O)cc[nH]1                   C=Cc1cc(NC(C)=O)ccn1                   -143.1                -145.5                >99
C=Cc1cc(NC(=C)O)ccn1                       C=Cc1cc(NC(C)=O)ccn1                   -98.6                 -101.4                >99
C=Cc1cc(=NC(C)=O)cc[nH]1                   C=Cc1cc(NC(C)=O)ccn1                   -69.7                 -69.4                 >99
COc1ccc2c(c1)N=CC2=CO                      COc1ccc2c(C=O)c[nH]c2c1                -63.5                 -63.2                 >99
COc1ccc2c(c1)N=CC2C=O                      COc1ccc2c(C=O)c[nH]c2c1                -67.1                 -65.2                 >99
O=[N+]([O-])c1ccc(C2CC=C2O)cc1             O=C1CCC1c1ccc([N+](=O)[O-])cc1         -58.9                 -59.5                 >99
O=[N+]([O-])c1ccc(C2=C(O)CC2)cc1           O=C1CCC1c1ccc([N+](=O)[O-])cc1         -34.6                 -34.3                 >99
CC=C1C=CC(=S)C=N1                          C=Cc1ccc(S)cn1                         -50.5                 -52.2                 >99
C=CC1=NCC(=S)C=C1                          C=Cc1ccc(S)cn1                         -102.5                -103.0                >99